Computed dissociation curves (gas phase, molecules kept rigid in the shapes that they have in contact, zero with the same shapes far apart, machine-learned potential, ±0.1 kcal/mol)

**[OH-] and FC(F)F, O···H**

{"distance_angstrom": 1.22, "energy_kcal_per_mol": -16.6}
{"distance_angstrom": 1.42, "energy_kcal_per_mol": -26.5}
{"distance_angstrom": 1.62, "energy_kcal_per_mol": -28.7}
{"distance_angstrom": 1.82, "energy_kcal_per_mol": -27.5}
{"distance_angstrom": 2.02, "energy_kcal_per_mol": -25.0}
{"distance_angstrom": 2.32, "energy_kcal_per_mol": -20.9}
{"distance_angstrom": 2.62, "energy_kcal_per_mol": -17.2}
{"distance_angstrom": 3.12, "energy_kcal_per_mol": -12.5}
{"distance_angstrom": 3.62, "energy_kcal_per_mol": -9.4}
{"distance_angstrom": 4.62, "energy_kcal_per_mol": -5.7}
{"distance_angstrom": 5.62, "energy_kcal_per_mol": -3.7}
{"distance_angstrom": 7.62, "energy_kcal_per_mol": -2.0}

**O=C(O)CP and COC, H···O**

{"distance_angstrom": 1.32, "energy_kcal_per_mol": -1.5}
{"distance_angstrom": 1.52, "energy_kcal_per_mol": -8.7}
{"distance_angstrom": 1.72, "energy_kcal_per_mol": -10.1}
{"distance_angstrom": 1.92, "energy_kcal_per_mol": -9.4}
{"distance_angstrom": 2.12, "energy_kcal_per_mol": -8.0}
{"distance_angstrom": 2.42, "energy_kcal_per_mol": -5.8}
{"distance_angstrom": 2.72, "energy_kcal_per_mol": -4.1}
{"distance_angstrom": 3.22, "energy_kcal_per_mol": -2.4}
{"distance_angstrom": 3.72, "energy_kcal_per_mol": -1.4}
{"distance_angstrom": 4.72, "energy_kcal_per_mol": -0.6}
{"distance_angstrom": 5.72, "energy_kcal_per_mol": -0.3}
{"distance_angstrom": 7.72, "energy_kcal_per_mol": -0.1}

**N/C=C/C=C/N and O=c1cc[nH]c(=O)[nH]1, N···H**

{"distance_angstrom": 1.54, "energy_kcal_per_mol": -6.0}
{"distance_angstrom": 1.74, "energy_kcal_per_mol": -11.0}
{"distance_angstrom": 1.94, "energy_kcal_per_mol": -12.1}
{"distance_angstrom": 2.14, "energy_kcal_per_mol": -11.5}
{"distance_angstrom": 2.34, "energy_kcal_per_mol": -10.1}
{"distance_angstrom": 2.64, "energy_kcal_per_mol": -7.9}
{"distance_angstrom": 2.94, "energy_kcal_per_mol": -6.0}
{"distance_angstrom": 3.44, "energy_kcal_per_mol": -3.7}
{"distance_angstrom": 3.94, "energy_kcal_per_mol": -2.4}
{"distance_angstrom": 4.94, "energy_kcal_per_mol": -1.0}
{"distance_angstrom": 5.94, "energy_kcal_per_mol": -0.5}
{"distance_angstrom": 7.94, "energy_kcal_per_mol": -0.2}

**CCC=C=O and CC(=O)O, C···O**

{"distance_angstrom": 2.50, "energy_kcal_per_mol": -2.6}
{"distance_angstrom": 2.70, "energy_kcal_per_mol": -5.2}
{"distance_angstrom": 2.90, "energy_kcal_per_mol": -5.8}
{"distance_angstrom": 3.10, "energy_kcal_per_mol": -5.5}
{"distance_angstrom": 3.30, "energy_kcal_per_mol": -4.8}
{"distance_angstrom": 3.60, "energy_kcal_per_mol": -3.7}
{"distance_angstrom": 3.90, "energy_kcal_per_mol": -2.7}
{"distance_angstrom": 4.40, "energy_kcal_per_mol": -1.6}
{"distance_angstrom": 4.90, "energy_kcal_per_mol": -1.0}
{"distance_angstrom": 5.90, "energy_kcal_per_mol": -0.4}
{"distance_angstrom": 6.90, "energy_kcal_per_mol": -0.2}
{"distance_angstrom": 8.90, "energy_kcal_per_mol": -0.1}

**C=C[C@@H](F)CC and Fc1ccccc1, C···C**

{"distance_angstrom": 3.34, "energy_kcal_per_mol": -1.6}
{"distance_angstrom": 3.54, "energy_kcal_per_mol": -3.3}
{"distance_angstrom": 3.74, "energy_kcal_per_mol": -3.7}
{"distance_angstrom": 3.94, "energy_kcal_per_mol": -3.5}
{"distance_angstrom": 4.14, "energy_kcal_per_mol": -3.0}
{"distance_angstrom": 4.44, "energy_kcal_per_mol": -2.3}
{"distance_angstrom": 4.74, "energy_kcal_per_mol": -1.7}
{"distance_angstrom": 5.24, "energy_kcal_per_mol": -1.1}
{"distance_angstrom": 5.74, "energy_kcal_per_mol": -0.7}
{"distance_angstrom": 6.74, "energy_kcal_per_mol": -0.3}
{"distance_angstrom": 7.74, "energy_kcal_per_mol": -0.2}
{"distance_angstrom": 9.74, "energy_kcal_per_mol": -0.1}

**S/C=C/C=N/Cl and C#C, N···C**

{"distance_angstrom": 2.94, "energy_kcal_per_mol": -1.8}
{"distance_angstrom": 3.14, "energy_kcal_per_mol": -3.4}
{"distance_angstrom": 3.34, "energy_kcal_per_mol": -3.7}
{"distance_angstrom": 3.54, "energy_kcal_per_mol": -3.5}
{"distance_angstrom": 3.74, "energy_kcal_per_mol": -3.1}
{"distance_angstrom": 4.04, "energy_kcal_per_mol": -2.4}
{"distance_angstrom": 4.34, "energy_kcal_per_mol": -1.9}
{"distance_angstrom": 4.84, "energy_kcal_per_mol": -1.2}
{"distance_angstrom": 5.34, "energy_kcal_per_mol": -0.7}
{"distance_angstrom": 6.34, "energy_kcal_per_mol": -0.3}
{"distance_angstrom": 7.34, "energy_kcal_per_mol": -0.2}
{"distance_angstrom": 9.34, "energy_kcal_per_mol": 0.0}